Heats of reaction, calculated (isolated molecules, 298.15 K, ±0.03 eV)

| reaction | reaction enthalpy (eV) |
| --- | --- |
| acetylene, C#C + C#CC1CCCC(C)N1 -> C#CC1CCCC(C#C)N1 + methane, C | -0.188 |
| C#CC1CCCC(C=C)N1 -> C#CC1CCCC(C#C)N1 + hydrogen, [H][H] | 1.806 |
| C#CC1CCCC(C(=O)NC)N1 + water, O -> C#CC1CCCC(C(=O)O)N1 + methylamine, CN | 0.354 |
| C#CC1CCC(Cl)C(C(=O)O)N1 + hydrogen chloride, Cl -> C#CC1CCCC(C(=O)O)N1 + chlorine, ClCl | 1.270 |
| C#CC1CCCC(C)N1 + ethylene, C=C -> C#CC1CCCC(C=C)N1 + methane, C | -0.174 |
| C=CC1CCCC(C=C)N1 -> C#CC1CCCC(C=C)N1 + hydrogen, [H][H] | 1.827 |